## Binding of pairs of molecules (computed, gas phase, best geometry found, against the relaxed molecules far apart, ±0.1 kcal/mol)

pair                                   binding energy (kcal/mol)  closest contact
chlorobenzene, Clc1ccccc1 with [SiH4]  2.5                        H···H 3.18 Å